Calculated electron affinities of radicals (gas phase, 298.15 K, ±1.8 kJ/mol):

radical,anion,electron affinity (kJ/mol)
N[N]c1cc[nH]c1,N[N-]c1cc[nH]c1,42
C=NOC(=O)[CH]O,C=NOC(=O)[CH-]O,137
NNC1=C[N]C=C1,NNc1cc[n-]c1,181
COc1cncc([NH])c1,COc1cncc([NH-])c1,182
C#CCC[S],C#CCC[S-],216
C=NOC(=O)C[O],C=NOC(=O)C[O-],228
FC(F)(F)CCC[S],FC(F)(F)CCC[S-],230
O=C(S)[CH]OC(F)(F)F,O=C(S)[CH-]OC(F)(F)F,246
[C]#CCCS,[C-]#CCCS,309
[C]#CCCOC=CCl,[C-]#CCCOC=CCl,310
O=C([S])COC(F)(F)F,O=C([S-])COC(F)(F)F,329